## Calculated electron affinities of radicals (gas phase, 298.15 K, ±0.02 eV)

radical,anion,electron affinity (eV)
[NH]Cc1cccc(CO)c1,[NH-]Cc1cccc(CO)c1,1.125
NCc1cccc(C[O])c1,NCc1cccc(C[O-])c1,2.239